## Computed reaction energies (gas phase, 298.15 K, ±0.6 kcal/mol)

reaction	ΔH (kcal/mol)
CCCC(=O)SC + methane, C -> propane, CCC + CSC(C)=O	2.9
CCCC(=O)SC[N+](=O)[O-] + methane, C -> ethane, CC + CCC(=O)SC[N+](=O)[O-]	2.8
CCCSC(=O)CC(=O)O -> CCCSC(C)=O + carbon dioxide, O=C=O	-9.9
CCCSC(=O)CS + chlorine, ClCl -> CC(Cl)CSC(=O)CS + hydrogen chloride, Cl	-30.4